**Computed geometry (isolated molecules, Å, at the energy minimum)**

27
C11H12FNO2
N -0.129 0.681 -2.856
H 1.323 1.704 -0.585
C 1.173 0.772 -3.281
H -1.874 0.056 0.930
C -1.576 -1.681 3.796
H 1.925 -1.211 -3.440
H 2.522 -0.092 -4.672
F -2.322 -2.404 4.650
C 0.834 0.587 1.143
C 0.559 1.177 -0.027
H -0.628 -0.172 -3.033
C -0.231 -1.507 4.062
O -0.682 1.172 -0.598
H -3.234 -1.287 2.512
H 0.205 -1.950 4.945
C 1.647 -0.395 -4.107
H 0.873 -0.752 -4.784
C -1.409 -0.382 1.798
C -0.701 1.622 -1.944
H 1.858 0.702 1.472
H -1.751 1.769 -2.176
C -0.040 -0.182 2.027
O 1.881 1.720 -3.004
C 0.525 -0.757 3.172
H 1.579 -0.612 3.368
H -0.150 2.554 -2.045
C -2.179 -1.131 2.680
SMILES: CC(=O)NCO/C=C\c1ccc(F)cc1